Calculated electron affinities of radicals (gas phase, 298.15 K, machine-learned potential, ±2 kJ/mol)

radical              anion                 electron affinity (kJ/mol)
CC1CCC(=O)[C](N)C1   CC1CCC(=O)[C-](N)C1   100
CC1CCC(=O)C([NH])C1  CC1CCC(=O)C([NH-])C1  135
CC1C[CH]C(=O)C(N)C1  CC1C[CH-]C(=O)C(N)C1  179